## Computed bonds broken and formed (isolated molecules, 298.15 K, bond dissociation enthalpies in kJ/mol, machine-learned potential, ±1.8 kJ/mol)

CC(F)CCF + hydrogen sulfide (S) -> CC(S)CCF + hydrogen fluoride (F): ΔH -17.4 kJ/mol
  broken: C-F in CC(F)CCF 483.3, S-H in hydrogen sulfide (S) 380.5
  formed: C-S in CC(S)CCF 310.9, F-H in hydrogen fluoride (F) 570.3